A distorted molecule: calculated positions (Å), displacements from the relaxed shape (Å), forces (eV/Å, ±0.009) and work on the way back, half of force times distance (eV); atoms in the order of the SMILES, hydrogens last

# CC(C)[C@@H]1CN([N+](=O)[O-])CCO1

26
positions, displacements, forces, work
C 0.339 -1.207 -2.393 0.000 0.000 0.000 0.027 -0.015 0.062 0.000
C 1.153 -0.636 -1.236 0.000 0.000 0.000 0.126 -0.066 0.081 0.000
C 2.289 -1.581 -0.868 0.000 0.000 0.000 0.014 -0.019 -0.060 0.000
C 0.278 -0.366 -0.020 0.000 0.000 0.000 0.916 -0.585 -1.022 0.000
C -0.875 0.577 -0.330 0.000 0.000 0.000 2.554 -0.327 -1.012 0.000
N -1.349 0.739 0.946 0.234 -0.146 0.037 -7.912 1.488 -0.181 1.038
N -2.751 1.617 0.724 0.000 0.000 0.000 -0.265 -0.272 0.094 0.000
O -3.171 2.240 1.685 0.000 0.000 0.000 0.606 -0.578 -0.537 0.000
O -3.287 1.542 -0.369 0.000 0.000 0.000 0.673 -0.150 0.718 0.000
C -0.746 1.369 2.002 0.000 0.000 0.000 2.660 0.298 0.795 0.000
C 0.379 0.374 2.189 0.000 0.000 0.000 1.118 0.070 1.122 0.000
O 1.104 0.189 0.992 0.000 0.000 0.000 -0.210 0.096 -0.032 0.000
H -0.401 -0.505 -2.773 0.000 0.000 0.000 -0.019 0.026 -0.015 0.000
H 1.000 -1.468 -3.218 0.000 0.000 0.000 -0.009 0.002 -0.007 0.000
H -0.182 -2.117 -2.085 0.000 0.000 0.000 0.006 0.011 -0.004 0.000
H 1.580 0.324 -1.540 0.000 0.000 0.000 0.008 0.000 -0.010 0.000
H 1.891 -2.549 -0.555 0.000 0.000 0.000 -0.002 -0.003 0.002 0.000
H 2.891 -1.181 -0.057 0.000 0.000 0.000 0.003 0.007 0.014 0.000
H 2.934 -1.750 -1.730 0.000 0.000 0.000 0.022 -0.016 -0.002 0.000
H -0.138 -1.317 0.346 0.000 0.000 0.000 -0.035 0.077 -0.037 0.000
H -0.489 1.493 -0.791 0.000 0.000 0.000 0.057 0.095 -0.074 0.000
H -1.576 0.110 -1.010 0.000 0.000 0.000 -0.265 -0.044 0.351 0.000
H -1.349 1.438 2.901 0.000 0.000 0.000 -0.280 -0.241 -0.234 0.000
H -0.342 2.358 1.766 0.000 0.000 0.000 0.065 0.138 0.002 0.000
H 1.080 0.745 2.931 0.000 0.000 0.000 0.174 -0.090 0.000 0.000
H -0.029 -0.584 2.530 0.000 0.000 0.000 -0.032 0.097 -0.013 0.000

Sum of the work: 1.038 eV. Energy above the relaxed shape: 1.225 eV